Deprotonation enthalpies, calculated (isolated molecules, 298.15 K, machine-learned potential, ±0.6 kcal/mol):

**NCCOc1cccc(C(N)=O)c1**

ion formed: atom, deprotonation enthalpy (kcal/mol)
[NH-]C(=O)c1cccc(OCCN)c1: N, 354.1
[NH-]CCOc1cccc(C(N)=O)c1: N, 385.8

**NCCOc1cccc(C2CC2)c1**

[NH-]CCOc1cccc(C2CC2)c1: N, 391.0

**NCCOc1cccc(Cc2ccccc2)c1**

[NH-]CCOc1cccc(Cc2ccccc2)c1: N, 383.8